# Calculated conformers of O=[N+]([O-])c1cccc(CCCc2ccccc2)c1 (isolated molecules, atoms numbered as in the SMILES, hydrogens last, ±0.4 kJ/mol)

conformer: shape, ΔE (kJ/mol)
- 1: O1-N2-C4-C5 -173°; C7-C8-C9-C10 -70°; C8-C9-C10-C11 -79°; C9-C10-C11-C12 61°; C10-C11-C12-C13 -123°, 0.0
- 2: O1-N2-C4-C5 174°; C7-C8-C9-C10 -69°; C8-C9-C10-C11 -61°; C9-C10-C11-C12 -59°; C10-C11-C12-C13 -61°, 0.2
- 3: O1-N2-C4-C5 5°; C7-C8-C9-C10 -131°; C8-C9-C10-C11 61°; C9-C10-C11-C12 -76°; C10-C11-C12-C13 -66°, 0.9
- 4: O1-N2-C4-C5 178°; C7-C8-C9-C10 -117°; C8-C9-C10-C11 61°; C9-C10-C11-C12 60°; C10-C11-C12-C13 -119°, 1.2
- 5: O1-N2-C4-C5 180°; C7-C8-C9-C10 -90°; C8-C9-C10-C11 -180°; C9-C10-C11-C12 -62°; C10-C11-C12-C13 -73°, 3.0